Conformers of OCC/C=C/C=C/C=C/Br, calculated (gas phase, atoms numbered as in the SMILES, hydrogens last, ±0.4 kJ/mol)

conformer: shape | relative energy (kJ/mol)
1: H11-O1-C2-C3 178°; O1-C2-C3-C4 177°; C2-C3-C4-C5 116°; C4-C5-C6-C7 -180°; C6-C7-C8-C9 180° | 0.0
2: H11-O1-C2-C3 74°; O1-C2-C3-C4 -62°; C2-C3-C4-C5 -111°; C4-C5-C6-C7 179°; C6-C7-C8-C9 -180° | 0.5
3: H11-O1-C2-C3 -68°; O1-C2-C3-C4 -62°; C2-C3-C4-C5 -125°; C4-C5-C6-C7 180°; C6-C7-C8-C9 180° | 0.6
4: H11-O1-C2-C3 58°; O1-C2-C3-C4 64°; C2-C3-C4-C5 -4°; C4-C5-C6-C7 180°; C6-C7-C8-C9 -180° | 3.2
5: H11-O1-C2-C3 52°; O1-C2-C3-C4 -64°; C2-C3-C4-C5 106°; C4-C5-C6-C7 -30°; C6-C7-C8-C9 180° | 7.7